# Calculated electron affinities of radicals (isolated molecules, 298.15 K, ±0.5 kcal/mol)

radical: anion, electron affinity (kcal/mol)
CCOC(=O)[N]CC(C)=O: CCOC(=O)[N-]CC(C)=O, 70.7
[CH2]C(=O)CNC(=O)OCC: [CH2-]C(=O)CNC(=O)OCC, 53.4